**Conformers (calculated, isolated molecules, atoms numbered as in the SMILES, hydrogens last, ±0.1 kcal/mol)**

CC[C@H]1C[C@](C#Cn2cnc3ccccc32)(CO)CO[C@@H]1B(O)O

conformer	shape	relative energy (kcal/mol)
1	C1-C2-C3-C4 -71°; C4-C5-C17-O18 176°; C5-C17-O18-H40 168°; O20-C21-B22-O23 177°; C21-B22-O23-H44 -179°; C2 on C3 equatorial; C6 on C5 equatorial; C17 on C5 axial; B22 on C21 equatorial; hydrogen bond O24-H···O20 2.06 Å	0.00
2	C1-C2-C3-C4 -68°; C4-C5-C17-O18 178°; C5-C17-O18-H40 87°; O20-C21-B22-O23 -8°; C21-B22-O23-H44 3°; C2 on C3 equatorial; C6 on C5 equatorial; C17 on C5 axial; B22 on C21 equatorial; hydrogen bond O23-H···O20 2.09 Å	3.26
3	C1-C2-C3-C4 -68°; C4-C5-C17-O18 54°; C5-C17-O18-H40 180°; O20-C21-B22-O23 172°; C21-B22-O23-H44 -1°; C2 on C3 equatorial; C6 on C5 equatorial; C17 on C5 axial; B22 on C21 equatorial; hydrogen bond O24-H···O20 2.08 Å	3.38
4	C1-C2-C3-C4 -71°; C4-C5-C17-O18 -61°; C5-C17-O18-H40 -179°; O20-C21-B22-O23 -12°; C21-B22-O23-H44 2°; C2 on C3 equatorial; C6 on C5 equatorial; C17 on C5 axial; B22 on C21 equatorial; hydrogen bond O23-H···O20 2.08 Å	3.40
5	C1-C2-C3-C4 72°; C4-C5-C17-O18 65°; C5-C17-O18-H40 58°; O20-C21-B22-O23 108°; C21-B22-O23-H44 -178°	10.33

CC[C@H]1C[C@@](C#Cn2cnc3ccccc32)(CO)CO[C@H]1B(O)O

conformer	shape	relative energy (kcal/mol)
1	C1-C2-C3-C4 73°; C4-C5-C17-O18 -63°; C5-C17-O18-H40 -62°; O20-C21-B22-O23 -26°; C21-B22-O23-H44 3°; C2 on C3 equatorial; C6 on C5 axial; C17 on C5 equatorial; B22 on C21 axial; hydrogen bond O23-H···O20 2.25 Å	0.00
2	C1-C2-C3-C4 174°; C4-C5-C17-O18 -176°; C5-C17-O18-H40 60°; O20-C21-B22-O23 10°; C21-B22-O23-H44 -3°; hydrogen bond O23-H···O20 2.03 Å	0.84
3	C1-C2-C3-C4 137°; C4-C5-C17-O18 -52°; C5-C17-O18-H40 -169°; O20-C21-B22-O23 -175°; C21-B22-O23-H44 178°; C2 on C3 axial; C6 on C5 equatorial; C17 on C5 axial; B22 on C21 equatorial; hydrogen bond O24-H···O20 2.13 Å	0.93
4	C1-C2-C3-C4 48°; C4-C5-C17-O18 -58°; C5-C17-O18-H40 -61°; O20-C21-B22-O23 -174°; C21-B22-O23-H44 -179°; C2 on C3 axial; C6 on C5 equatorial; C17 on C5 axial; B22 on C21 equatorial	5.21
5	C1-C2-C3-C4 173°; C4-C5-C17-O18 53°; C5-C17-O18-H40 71°; O20-C21-B22-O23 44°; C21-B22-O23-H44 -178°; C2 on C3 equatorial; C6 on C5 axial; C17 on C5 equatorial; B22 on C21 axial	6.14